## Effects of one substituent, computed (isolated molecules, 298.15 K, from a machine-learned potential, ±0.6 kcal/mol)

### Bond dissociation enthalpy

substituent	molecule	product	bond dissociation enthalpy (kcal/mol)
cyclopropyl	C=CCNS(=O)(=O)CC1CC1	C=CC[N]S(=O)(=O)CC1CC1 + [H]	100.8
fluoro	C=CCNS(=O)(=O)CF	C=CC[N]S(=O)(=O)CF + [H]	102.5
acetoxy	C=CCNS(=O)(=O)COC(C)=O	C=CC[N]S(=O)(=O)COC(C)=O + [H]	103.9
methoxycarbonyl	C=CCNS(=O)(=O)CC(=O)OC	C=CC[N]S(=O)(=O)CC(=O)OC + [H]	104.2
formyl	C=CCNS(=O)(=O)CC=O	C=CC[N]S(=O)(=O)CC=O + [H]	104.3

substituent	molecule	product	bond dissociation enthalpy (kcal/mol)
4-methoxyphenyl	COc1ccc(CC(=O)CC(O)[SiH3])cc1	COc1ccc([CH]C(=O)CC(O)[SiH3])cc1 + [H]	83.0
methylthio	CSCC(=O)CC(O)[SiH3]	CS[CH]C(=O)CC(O)[SiH3] + [H]	84.4
acetoxy	CC(=O)OCC(=O)CC(O)[SiH3]	CC(=O)O[CH]C(=O)CC(O)[SiH3] + [H]	90.9
cyanomethyl	N#CCCC(=O)CC(O)[SiH3]	N#CC[CH]C(=O)CC(O)[SiH3] + [H]	93.9
difluoromethyl	O=C(CC(F)F)CC(O)[SiH3]	O=C([CH]C(F)F)CC(O)[SiH3] + [H]	96.2

### Deprotonation enthalpy

substituent	molecule	product	deprotonation enthalpy (kcal/mol)
carbamoyl	C#CCC(=O)OC(=O)CC(N)=O	C#CCC(=O)OC(=O)[CH-]C(N)=O	328.9
carboxymethyl	C#CCC(=O)OC(=O)CCC(=O)O	C#CCC(=O)OC(=O)[CH-]CC(=O)O	335.4
ethynyl	C#CCC(=O)OC(=O)CC#C	C#C[CH-]C(=O)OC(=O)CC#C	336.6
trimethylsilyl	C#CCC(=O)OC(=O)C[Si](C)(C)C	C#CCC(=O)OC(=O)[CH-][Si](C)(C)C	341.8
tert-butyl	C#CCC(=O)OC(=O)CC(C)(C)C	C#CCC(=O)OC(=O)[CH-]C(C)(C)C	348.1